## Dissociation curves (calculated, isolated molecules, molecules kept rigid in the shapes that they have in contact, zero with the same shapes far apart, ±0.1 kcal/mol)

### NC(=S)CCl and CNC(C)=O, H···O

distance (Å)	interaction energy (kcal/mol)
1.40	-4.9
1.60	-11.2
1.80	-12.5
2.00	-11.8
2.20	-10.4
2.50	-8.1
2.80	-6.1
3.30	-3.9
3.80	-2.5
4.80	-1.2
5.80	-0.7
7.80	-0.3

### OCCC(O)O and N, H···N

distance (Å)	interaction energy (kcal/mol)
1.48	-3.6
1.68	-8.8
1.88	-9.9
2.08	-9.3
2.28	-8.1
2.58	-6.1
2.88	-4.5
3.38	-2.6
3.88	-1.6
4.88	-0.7
5.88	-0.3
7.88	-0.1

### FC[C@@H](F)CS and CNC(C)=O, S···C

distance (Å)	interaction energy (kcal/mol)
3.42	-4.4
3.62	-7.1
3.82	-7.7
4.02	-7.4
4.22	-6.6
4.52	-5.4
4.82	-4.3
5.32	-3.0
5.82	-2.1
6.82	-1.1
7.82	-0.7
9.82	-0.3

### OCCO and OCCO, H···O

distance (Å)	interaction energy (kcal/mol)
1.50	-3.6
1.70	-11.5
1.90	-13.2
2.10	-12.3
2.30	-10.6
2.60	-7.9
2.90	-5.7
3.40	-3.4
3.90	-2.0
4.90	-0.9
5.90	-0.4
7.90	-0.1